**Calculated torsional energies (isolated molecules, the rest relaxed at each angle, atoms numbered as in the SMILES, hydrogens last, machine-learned potential, ±0.004 eV)**

**C[S@@](=O)[C@@H]1CS1**

C1-S2-C4-C5 angle (degrees),energy (eV)
0,0.216
15,0.155
30,0.128
45,0.127
60,0.135
75,0.164
90,0.192
105,0.183
120,0.121
135,0.042
150,0.000
165,0.010
180,0.057
195,0.118
210,0.161
225,0.156
240,0.115
255,0.075
270,0.061
285,0.086
300,0.155
315,0.247
330,0.304
345,0.285

**C=CCC1CCCC1**

C2-C3-C4-C5 angle (degrees),energy (eV)
0,0.206
15,0.172
30,0.102
45,0.039
60,0.008
75,0.020
90,0.066
105,0.119
120,0.143
135,0.119
150,0.065
165,0.017
180,0.000
195,0.017
210,0.065
225,0.119
240,0.143
255,0.119
270,0.066
285,0.020
300,0.008
315,0.039
330,0.102
345,0.172